## Heats of reaction, calculated (isolated molecules, 298.15 K, from a machine-learned potential, ±3 kJ/mol)

{"reaction": "COc1ccc(CCN=O)cc1 + O[N+](=O)[O-] = COc1ccc(CCN=O)c([N+](=O)[O-])c1 + O", "type": "nitration of the aromatic ring with nitric acid", "reaction_enthalpy_kj_per_mol": -121.1, "gibbs_energy_of_reaction_kj_per_mol": -112.3, "log10_k": 19.7}
{"reaction": "CP(C)C(CC(F)F)N=O + ClCl = CP(C)C(Cl)(CC(F)F)N=O + Cl", "type": "chlorination of a saturated carbon", "reaction_enthalpy_kj_per_mol": -111.5, "gibbs_energy_of_reaction_kj_per_mol": -106.5, "log10_k": 18.7}
{"reaction": "CP(C)C(CF)N=O + ClCl = CP(C)C(N=O)C(F)Cl + Cl", "type": "chlorination of a saturated carbon", "reaction_enthalpy_kj_per_mol": -119.2, "gibbs_energy_of_reaction_kj_per_mol": -115.9, "log10_k": 20.3}